Calculated positions (pm), molecules relaxed and distorted. Atoms in the order of the SMILES, hydrogens last

C=C[C@H](Cl)C[C@H](C=C)[Si](C)(C)C:

Relaxed:
atom  x (pm)  y (pm)  z (pm)
C1    -111.8  362.9   -4.9
C2    -186.2  253.6   -20.0
C3    -165.1  154.9   -129.5
Cl4   -317.5  141.7   -225.5
C5    -127.9  16.2    -78.5
C6    10.1    14.6    -11.3
C7    118.3   50.0    -108.3
C8    215.7   138.9   -87.0
Si9   46.8    -153.1  69.1
C10   -90.6   -194.7  188.9
C11   208.5   -140.7  161.3
C12   57.8    -284.9  -62.9
H13   -32.2   386.3   -74.4
H14   -128.4  431.3   77.0
H15   -265.9  230.6   49.9
H16   -89.8   191.3   -199.1
H17   -129.0  -53.0   -163.1
H18   -205.4  -16.8   -9.0
H19   11.1    87.9    70.2
H20   117.0   -3.7    -202.9
H21   292.5   156.8   -160.9
H22   220.9   195.2   5.3
H23   -104.4  -115.1  262.4
H24   -185.8  -210.3  138.0
H25   -66.9   -286.2  243.3
H26   204.2   -63.3   238.1
H27   290.5   -116.1  93.8
H28   232.4   -235.2  210.4
H29   79.9    -382.0  -18.3
H30   -35.9   -294.6  -117.8
H31   136.9   -262.8  -134.7

1204 zJ higher:
atom  x (pm)  y (pm)  z (pm)
C1    -115.2  375.6   8.7
C2    -166.7  263.4   -17.0
C3    -157.5  159.7   -123.2
Cl4   -317.1  160.8   -228.5
C5    -132.2  5.4     -60.9
C6    11.8    18.5    -0.3
C7    124.9   59.1    -120.7
C8    219.1   133.7   -84.8
Si9   63.5    -161.3  64.2
C10   -106.7  -193.1  182.4
C11   219.5   -148.2  161.4
C12   48.9    -286.9  -60.9
H13   -49.1   409.1   -62.9
H14   -118.3  445.0   84.6
H15   -272.4  238.6   71.3
H16   -93.6   192.3   -199.7
H17   -131.7  -44.8   -160.1
H18   -213.7  -26.4   -2.9
H19   7.3     80.4    62.2
H20   130.1   -1.3    -209.7
H21   295.0   172.0   -161.6
H22   221.7   194.5   0.0
H23   -84.5   -117.9  249.2
H24   -191.8  -208.6  138.3
H25   -59.2   -287.8  239.8
H26   202.8   -69.8   243.3
H27   291.5   -101.5  79.9
H28   224.3   -224.8  230.9
H29   72.6    -378.9  -11.5
H30   -52.8   -298.3  -117.0
H31   148.4   -262.8  -148.7

CC(=O)O/C=C/C=C\C=C/[C@H]1CO1:

Relaxed:
atom  x (pm)  y (pm)  z (pm)
C1    -4.6    -571.5  -52.6
C2    91.2    -458.7  -30.3
O3    210.0   -468.0  -17.2
O4    23.6    -340.3  -24.9
C5    97.9    -226.9  -1.3
C6    36.7    -108.2  3.7
C7    111.1   13.2    28.6
C8    60.5    138.3   35.4
C9    -79.2   173.0   19.2
C10   -130.1  297.4   22.6
C11   -54.2   421.6   43.6
C12   -95.7   545.9   -22.3
O13   -124.0  524.6   115.6
H14   -73.2   -547.1  -133.3
H15   -63.5   -586.2  37.7
H16   50.8    -661.9  -75.3
H17   203.9   -242.8  11.9
H18   -70.4   -104.7  -11.2
H19   217.9   1.2     43.0
H20   130.3   218.6   54.4
H21   -148.8  91.9    2.4
H22   -236.8  311.3   9.5
H23   50.0    413.0   71.4
H24   -182.1  544.1   -87.5
H25   -21.6   622.1   -43.0

1832 zJ higher:
atom  x (pm)  y (pm)  z (pm)
C1    0.4     -570.2  -28.0
C2    106.8   -466.4  -20.5
O3    221.4   -475.9  -29.8
O4    31.8    -331.1  -13.4
C5    86.1    -223.2  2.4
C6    34.2    -117.7  -11.4
C7    116.4   14.4    34.1
C8    59.3    148.8   27.1
C9    -62.6   172.7   18.2
C10   -134.2  282.8   33.4
C11   -31.5   420.7   51.1
C12   -103.9  557.2   -13.5
O13   -133.3  509.0   111.3
H14   -71.1   -551.8  -123.2
H15   -75.7   -594.8  52.2
H16   50.0    -680.6  -73.7
H17   199.5   -261.9  11.7
H18   -62.6   -97.4   -3.1
H19   202.6   -4.5    30.9
H20   142.8   183.2   61.6
H21   -159.4  87.1    3.1
H22   -228.7  311.3   26.3
H23   69.2    397.8   44.6
H24   -186.3  559.7   -86.4
H25   -18.8   629.8   -55.4

C=CC[C@H](C=C)C[C@@H](Br)C=C:

Relaxed:
atom  x (pm)  y (pm)  z (pm)
C1    -187.4  -178.2  210.1
C2    -143.1  -194.7  85.6
C3    -178.0  -104.8  -28.9
C4    -58.5   -27.8   -88.4
C5    43.3    -119.8  -148.8
C6    78.1    -118.5  -277.4
C7    4.9     62.2    17.8
C8    112.7   154.2   -35.4
Br9   34.4    281.9   -164.9
C10   186.0   235.2   66.0
C11   162.8   233.1   197.1
H12   -159.8  -246.1  289.4
H13   -253.7  -96.3   235.4
H14   -77.4   -278.6  64.3
H15   -252.9  -32.4   4.2
H16   -223.1  -163.9  -109.1
H17   -97.9   35.6    -168.2
H18   91.7    -190.2  -81.6
H19   152.3   -186.5  -316.7
H20   32.7    -48.6   -346.5
H21   50.8    -0.8    94.6
H22   -72.5   121.3   67.1
H23   182.9   99.0    -97.6
H24   264.1   299.0   26.3
H25   85.7    171.6   241.2
H26   221.7   294.1   264.1

952 zJ higher:
atom  x (pm)  y (pm)  z (pm)
C1    -201.1  -194.8  210.5
C2    -156.7  -193.2  80.4
C3    -181.1  -102.7  -37.0
C4    -43.9   -29.0   -76.4
C5    54.1    -103.9  -146.4
C6    83.0    -108.9  -273.0
C7    12.3    50.3    17.4
C8    105.7   171.1   -20.3
Br9   24.3    280.3   -156.4
C10   185.7   240.1   62.9
C11   157.2   230.9   201.6
H12   -154.5  -230.9  284.3
H13   -246.6  -93.6   238.9
H14   -64.7   -279.0  64.2
H15   -247.1  -32.4   -6.8
H16   -219.6  -176.3  -119.1
H17   -98.2   37.7    -162.1
H18   106.9   -195.8  -80.4
H19   150.3   -182.7  -324.1
H20   32.2    -44.9   -349.3
H21   60.8    5.4     94.6
H22   -67.6   120.0   70.1
H23   176.9   98.9    -92.5
H24   274.7   299.3   27.9
H25   93.4    182.6   245.3
H26   233.6   279.6   275.2